## Effects of one substituent (calculated, gas phase, 298.15 K, from a machine-learned potential, ±2 kJ/mol)

### Bond dissociation enthalpy

{"substituent": "4-nitrophenyl", "molecule": "O=[N+]([O-])c1ccc(CSCB(O)O)cc1", "product": "[CH2]c1ccc([N+](=O)[O-])cc1 + OB(O)C[S]", "bond_dissociation_enthalpy_kj_per_mol": 259.2}
{"substituent": "phenoxy", "molecule": "OB(O)CSCOc1ccccc1", "product": "OB(O)C[S] + [CH2]Oc1ccccc1", "bond_dissociation_enthalpy_kj_per_mol": 297.8}
{"substituent": "hydroxy", "molecule": "OCSCB(O)O", "product": "[CH2]O + OB(O)C[S]", "bond_dissociation_enthalpy_kj_per_mol": 304.8}
{"substituent": "H", "molecule": "CSCB(O)O", "product": "[CH3] + OB(O)C[S]", "bond_dissociation_enthalpy_kj_per_mol": 307.3}
{"substituent": "2-oxopropyl", "molecule": "CC(=O)CCSCB(O)O", "product": "[CH2]CC(C)=O + OB(O)C[S]", "bond_dissociation_enthalpy_kj_per_mol": 315.0}
{"substituent": "methylsulfinyl", "molecule": "CS(=O)CSCB(O)O", "product": "[CH2]S(C)=O + OB(O)C[S]", "bond_dissociation_enthalpy_kj_per_mol": 325.4}

### Proton affinity

{"substituent": "trifluoromethyl", "molecule": "O=C(CCO)c1cccc(C(F)(F)F)c1", "product": "OCCC(=[OH+])c1cccc(C(F)(F)F)c1", "proton_affinity_kj_per_mol": 830.4}
{"substituent": "formyl", "molecule": "O=Cc1cccc(C(=O)CCO)c1", "product": "O=Cc1cccc(C(=[OH+])CCO)c1", "proton_affinity_kj_per_mol": 839.6}
{"substituent": "ethynyl", "molecule": "C#Cc1cccc(C(=O)CCO)c1", "product": "C#Cc1cccc(C(=[OH+])CCO)c1", "proton_affinity_kj_per_mol": 850.6}
{"substituent": "carbamoyl", "molecule": "NC(=O)c1cccc(C(=O)CCO)c1", "product": "NC(=O)c1cccc(C(=[OH+])CCO)c1", "proton_affinity_kj_per_mol": 852.5}
{"substituent": "nitro", "molecule": "O=C(CCO)c1cccc([N+](=O)[O-])c1", "product": "O=[N+]([O-])c1cccc(C(=[OH+])CCO)c1", "proton_affinity_kj_per_mol": 860.4}
{"substituent": "cyano", "molecule": "N#Cc1cccc(C(=O)CCO)c1", "product": "N#Cc1cccc(C(=[OH+])CCO)c1", "proton_affinity_kj_per_mol": 860.5}
{"substituent": "acetoxy", "molecule": "CC(=O)Oc1cccc(C(=O)CCO)c1", "product": "CC(=O)Oc1cccc(C(=[OH+])CCO)c1", "proton_affinity_kj_per_mol": 863.5}
{"substituent": "tert-butyl", "molecule": "CC(C)(C)c1cccc(C(=O)CCO)c1", "product": "CC(C)(C)c1cccc(C(=[OH+])CCO)c1", "proton_affinity_kj_per_mol": 870.0}
{"substituent": "amino", "molecule": "Nc1cccc(C(=O)CCO)c1", "product": "Nc1cccc(C(=[OH+])CCO)c1", "proton_affinity_kj_per_mol": 870.8}
{"substituent": "methylsulfonyl", "molecule": "CS(=O)(=O)c1cccc(C(=O)CCO)c1", "product": "CS(=O)(=O)c1cccc(C(=[OH+])CCO)c1", "proton_affinity_kj_per_mol": 872.7}
{"substituent": "acetamido", "molecule": "CC(=O)Nc1cccc(C(=O)CCO)c1", "product": "CC(=O)Nc1cccc(C(=[OH+])CCO)c1", "proton_affinity_kj_per_mol": 876.4}
{"substituent": "aminomethyl", "molecule": "NCc1cccc(C(=O)CCO)c1", "product": "NCc1cccc(C(=[OH+])CCO)c1", "proton_affinity_kj_per_mol": 876.7}
{"substituent": "fluoro", "molecule": "O=C(CCO)c1cccc(F)c1", "product": "OCCC(=[OH+])c1cccc(F)c1", "proton_affinity_kj_per_mol": 878.6}
{"substituent": "chloro", "molecule": "O=C(CCO)c1cccc(Cl)c1", "product": "OCCC(=[OH+])c1cccc(Cl)c1", "proton_affinity_kj_per_mol": 880.0}
{"substituent": "carboxy", "molecule": "O=C(O)c1cccc(C(=O)CCO)c1", "product": "O=C(O)c1cccc(C(=[OH+])CCO)c1", "proton_affinity_kj_per_mol": 880.3}
{"substituent": "bromo", "molecule": "O=C(CCO)c1cccc(Br)c1", "product": "OCCC(=[OH+])c1cccc(Br)c1", "proton_affinity_kj_per_mol": 880.5}
{"substituent": "acetyl", "molecule": "CC(=O)c1cccc(C(=O)CCO)c1", "product": "CC(=O)c1cccc(C(=[OH+])CCO)c1", "proton_affinity_kj_per_mol": 888.5}
{"substituent": "mercapto", "molecule": "O=C(CCO)c1cccc(S)c1", "product": "OCCC(=[OH+])c1cccc(S)c1", "proton_affinity_kj_per_mol": 889.5}
{"substituent": "methoxycarbonyl", "molecule": "COC(=O)c1cccc(C(=O)CCO)c1", "product": "COC(=O)c1cccc(C(=[OH+])CCO)c1", "proton_affinity_kj_per_mol": 891.1}
{"substituent": "hydroxy", "molecule": "O=C(CCO)c1cccc(O)c1", "product": "OCCC(=[OH+])c1cccc(O)c1", "proton_affinity_kj_per_mol": 892.8}
{"substituent": "H", "molecule": "O=C(CCO)c1ccccc1", "product": "OCCC(=[OH+])c1ccccc1", "proton_affinity_kj_per_mol": 893.6}
{"substituent": "methylthio", "molecule": "CSc1cccc(C(=O)CCO)c1", "product": "CSc1cccc(C(=[OH+])CCO)c1", "proton_affinity_kj_per_mol": 895.9}
{"substituent": "vinyl", "molecule": "C=Cc1cccc(C(=O)CCO)c1", "product": "C=Cc1cccc(C(=[OH+])CCO)c1", "proton_affinity_kj_per_mol": 897.2}
{"substituent": "methoxy", "molecule": "COc1cccc(C(=O)CCO)c1", "product": "COc1cccc(C(=[OH+])CCO)c1", "proton_affinity_kj_per_mol": 899.5}
{"substituent": "phenyl", "molecule": "O=C(CCO)c1cccc(-c2ccccc2)c1", "product": "OCCC(=[OH+])c1cccc(-c2ccccc2)c1", "proton_affinity_kj_per_mol": 901.1}
{"substituent": "ethyl", "molecule": "CCc1cccc(C(=O)CCO)c1", "product": "CCc1cccc(C(=[OH+])CCO)c1", "proton_affinity_kj_per_mol": 902.2}
{"substituent": "isopropyl", "molecule": "CC(C)c1cccc(C(=O)CCO)c1", "product": "CC(C)c1cccc(C(=[OH+])CCO)c1", "proton_affinity_kj_per_mol": 903.2}
{"substituent": "cyclopropyl", "molecule": "O=C(CCO)c1cccc(C2CC2)c1", "product": "OCCC(=[OH+])c1cccc(C2CC2)c1", "proton_affinity_kj_per_mol": 903.7}
{"substituent": "benzyl", "molecule": "O=C(CCO)c1cccc(Cc2ccccc2)c1", "product": "OCCC(=[OH+])c1cccc(Cc2ccccc2)c1", "proton_affinity_kj_per_mol": 905.6}
{"substituent": "hydroxymethyl", "molecule": "O=C(CCO)c1cccc(CO)c1", "product": "OCCC(=[OH+])c1cccc(CO)c1", "proton_affinity_kj_per_mol": 906.6}
{"substituent": "dimethylamino", "molecule": "CN(C)c1cccc(C(=O)CCO)c1", "product": "CN(C)c1cccc(C(=[OH+])CCO)c1", "proton_affinity_kj_per_mol": 917.4}